Computed positions (Å), displacements from the relaxed shape (Å), forces (eV/Å, ±0.009) and work on the way back, half of force times distance (eV), a distorted molecule. Atoms in the order of the SMILES, hydrogens last

CC(C)(C)[C@@](N)(O)CF

23
positions, displacements, forces, work
C 1.281 1.406 -0.322 0.000 0.000 0.000 0.021 0.001 0.002 0.000
C -0.034 0.661 -0.082 0.000 0.000 0.000 0.198 -0.177 -0.329 0.000
C -0.749 1.320 1.099 0.000 0.000 0.000 -0.140 0.022 -0.079 0.000
C -0.906 0.781 -1.333 0.000 0.000 0.000 1.500 -1.781 -2.734 0.000
C 0.277 -0.826 0.219 0.000 0.000 0.000 0.009 -0.067 -0.025 0.000
N 1.093 -1.397 -0.830 0.000 0.000 0.000 0.013 -0.030 0.054 0.000
O 0.920 -0.850 1.493 0.000 0.000 0.000 0.004 0.008 0.020 0.000
C -0.983 -1.674 0.307 0.000 0.000 0.000 0.003 0.013 -0.008 0.000
F -0.607 -2.952 0.731 0.000 0.000 0.000 0.004 -0.005 0.004 0.000
H 1.077 2.473 -0.420 0.000 0.000 0.000 0.002 0.004 -0.001 0.000
H 1.969 1.266 0.511 0.000 0.000 0.000 -0.007 0.004 -0.001 0.000
H 1.762 1.080 -1.245 0.000 0.000 0.000 -0.023 -0.002 0.019 0.000
H -0.137 1.291 1.996 0.000 0.000 0.000 0.024 -0.015 -0.008 0.000
H -1.704 0.842 1.320 0.000 0.000 0.000 0.015 0.015 0.009 0.000
H -0.958 2.362 0.852 0.000 0.000 0.000 0.002 -0.002 0.012 0.000
H -0.336 0.075 -2.417 0.132 -0.162 -0.250 -1.860 2.282 3.492 0.744
H -1.916 0.405 -1.160 0.000 0.000 0.000 0.092 -0.160 -0.208 0.000
H -0.996 1.832 -1.609 0.000 0.000 0.000 0.119 -0.121 -0.217 0.000
H 1.162 -2.398 -0.704 0.000 0.000 0.000 -0.001 -0.017 0.010 0.000
H 2.029 -1.021 -0.777 0.000 0.000 0.000 0.027 0.012 0.005 0.000
H 1.021 -1.774 1.738 0.000 0.000 0.000 -0.002 0.014 -0.009 0.000
H -1.460 -1.783 -0.662 0.000 0.000 0.000 -0.003 0.004 -0.020 0.000
H -1.676 -1.282 1.045 0.000 0.000 0.000 0.002 -0.004 0.011 0.000

Sum of the work: 0.744 eV. Energy above the relaxed shape: 1.004 eV